Computed electron affinities of radicals (isolated molecules, 298.15 K, ±0.5 kcal/mol):

radical: anion, electron affinity (kcal/mol)
N#C[C]1CCCN1: N#C[C-]1CCCN1, 18.0
N#CC1CCC[N]1: N#CC1CCC[N-]1, 34.2
N#Cc1cc2cccc([NH])c2[nH]1: N#Cc1cc2cccc([NH-])c2[nH]1, 48.8
CCc1cccc2c1[N]C(C)=C2: CCc1cccc2cc(C)[n-]c12, 55.0
COc1ccc([N]C(=O)NC2CO2)cc1: COc1ccc([N-]C(=O)NC2CO2)cc1, 59.5
C[C](OS(C)(=O)=O)S(C)(=O)=O: C[C-](OS(C)(=O)=O)S(C)(=O)=O, 59.9
[CH2]C(=O)CC(=O)NCO: [CH2-]C(=O)CC(=O)NCO, 61.1
[CH2]S(=O)(=O)C(C)OS(C)(=O)=O: [CH2-]S(=O)(=O)C(C)OS(C)(=O)=O, 66.4
CC(=O)CC(=O)NC[O]: CC(=O)CC(=O)NC[O-], 66.5
C=Cc1cccc(NC(=O)[CH]C(N)=O)c1: C=Cc1cccc(NC(=O)[CH-]C(N)=O)c1, 66.7
N#CC1=Cc2cccc(N)c2[N]1: N#Cc1cc2cccc(N)c2[n-]1, 67.9
COc1ccc(NC(=O)[N]C2CO2)cc1: COc1ccc(NC(=O)[N-]C2CO2)cc1, 68.4
CC(=O)[CH]C(=O)NCO: CC(=O)[CH-]C(=O)NCO, 69.5
[CH2]S(=O)(=O)OC(C)S(C)(=O)=O: [CH2-]S(=O)(=O)OC(C)S(C)(=O)=O, 70.5
C=Cc1cccc([N]C(=O)CC(N)=O)c1: C=Cc1cccc([N-]C(=O)CC(N)=O)c1, 74.6
CC(=O)CC(=O)[N]CO: CC(=O)CC(=O)[N-]CO, 78.1
C=Cc1cccc(NC(=O)CC([NH])=O)c1: C=Cc1cccc(NC(=O)CC([NH-])=O)c1, 87.1
CC(=O)C1=C(C(=O)O)[N]C(CCO)=C1C=O: CC(=O)c1c(C(=O)O)[n-]c(CCO)c1C=O, 96.2
CC(=O)c1c(C([O])=O)[nH]c(CCO)c1C=O: CC(=O)c1c(C(=O)[O-])[nH]c(CCO)c1C=O, 104.0